Calculated geometry of CC[C@H](O)[C@@H](O)Cc1ccc(C)cc1, C12H18O2 (gas phase, Å, at the energy minimum)

32
C12H18O2
H 3.2560 2.0385 1.3808
C 3.1785 -1.1953 0.4214
C -1.2948 -0.2373 0.1541
O -3.6110 -0.6005 0.6433
H -2.7030 -1.2196 -1.1047
C 1.6546 1.1098 0.3046
C -4.5912 0.7490 -1.6561
C -3.1617 0.8795 -1.1500
C 1.1588 -0.0556 -0.2825
H -3.0816 1.7317 -0.4709
C 3.6703 -0.0342 1.0130
H -4.8994 1.6512 -2.1821
H 5.4686 0.9459 1.6685
H -3.2003 -1.2637 1.2058
C 1.9403 -1.2078 -0.2150
H -0.2200 -1.4007 1.2974
H 1.0700 2.0202 0.2561
H -0.2889 -0.9010 -1.6171
H 3.7713 -2.1006 0.4527
H -1.2755 0.6248 0.8318
O -1.0952 -1.4345 0.9020
C -2.6985 -0.3631 -0.4160
H -2.4921 1.0658 -1.9908
H 4.8595 -0.2693 2.7851
H 1.5805 -2.1210 -0.6718
C 4.9912 -0.0304 1.7290
H -0.3780 0.8550 -1.4507
C 2.8896 1.1201 0.9399
H -4.6811 -0.0907 -2.3458
H -5.2762 0.5783 -0.8298
C -0.2092 -0.0752 -0.9075
H 5.6687 -0.7693 1.3051

Rotational constants (GHz): 1.988, 0.270, 0.258